**Conformers (calculated, gas phase, atoms numbered as in the SMILES, hydrogens last, ±0.4 kJ/mol)**

**O=S(=O)(Nc1ccc[nH]1)c1nn[nH]n1**

| conformer | shape | relative energy (kJ/mol) |
| --- | --- | --- |
| 1 | O1-S2-N4-C5 -54°; S2-N4-C5-C6 -106°; O1-S2-C10-N11 165° | 0.0 |
| 2 | O1-S2-N4-C5 -37°; S2-N4-C5-C6 94°; O1-S2-C10-N11 119°; hydrogen bond N9-H···N11 2.22 Å | 2.8 |
| 3 | O1-S2-N4-C5 -54°; S2-N4-C5-C6 -113°; O1-S2-C10-N11 -18° | 5.0 |
| 4 | O1-S2-N4-C5 -169°; S2-N4-C5-C6 117°; O1-S2-C10-N11 -136° | 5.1 |

**Clc1nc(NCc2cnnnc2)co1**

| conformer | shape | relative energy (kJ/mol) |
| --- | --- | --- |
| 1 | N3-C4-N5-C6 -161°; C4-N5-C6-C7 -75°; N5-C6-C7-C8 152° | 0.0 |
| 2 | N3-C4-N5-C6 -39°; C4-N5-C6-C7 -66°; N5-C6-C7-C8 -89° | 3.0 |
| 3 | N3-C4-N5-C6 166°; C4-N5-C6-C7 176°; N5-C6-C7-C8 -46° | 3.7 |
| 4 | N3-C4-N5-C6 -41°; C4-N5-C6-C7 165°; N5-C6-C7-C8 137° | 6.3 |

**CC(=O)c1c(C(=O)O)[nH]c(CCO)c1C=O**

| conformer | shape | relative energy (kJ/mol) |
| --- | --- | --- |
| 1 | C1-C2-C4-C5 -156°; C4-C5-C6-O7 172°; C5-C6-O8-H20 0°; N9-C10-C11-C12 47°; C10-C11-C12-O13 -67°; hydrogen bond O8-H···O3 1.59 Å; hydrogen bond N9-H···O13 2.14 Å | 0.0 |
| 2 | C1-C2-C4-C5 -158°; C4-C5-C6-O7 174°; C5-C6-O8-H20 0°; N9-C10-C11-C12 -90°; C10-C11-C12-O13 -67°; hydrogen bond O8-H···O3 1.59 Å | 7.0 |
| 3 | C1-C2-C4-C5 159°; C4-C5-C6-O7 -174°; C5-C6-O8-H20 0°; N9-C10-C11-C12 92°; C10-C11-C12-O13 178°; hydrogen bond O8-H···O3 1.59 Å | 12.1 |
| 4 | C1-C2-C4-C5 45°; C4-C5-C6-O7 179°; C5-C6-O8-H20 179°; N9-C10-C11-C12 45°; C10-C11-C12-O13 -65°; hydrogen bond N9-H···O13 2.11 Å | 15.1 |
| 5 | C1-C2-C4-C5 36°; C4-C5-C6-O7 2°; C5-C6-O8-H20 -178°; N9-C10-C11-C12 33°; C10-C11-C12-O13 -62°; hydrogen bond N9-H···O13 2.06 Å | 15.5 |